## Computed bond strengths of CC1CCCC(O)O1 (gas phase, 298.15 K, machine-learned potential, ±1.9 kJ/mol)

bond  radicals formed                         bond dissociation enthalpy (kJ/mol)
C-C   [CH3] (methyl radical) + OC1CCC[CH]O1   373.7
C-O   CC1CCC[CH]O1 + [OH] (hydroxyl radical)  416.6
C-H   [CH2]C1CCCC(O)O1 + [H] (hydrogen atom)  430.3
C-H   C[C]1CCCC(O)O1 + [H] (hydrogen atom)    399.9
C-H   CC1[CH]CCC(O)O1 + [H] (hydrogen atom)   420.6
C-H   CC1C[CH]CC(O)O1 + [H] (hydrogen atom)   416.7
C-H   CC1CC[CH]C(O)O1 + [H] (hydrogen atom)   423.3
C-H   CC1CCC[C](O)O1 + [H] (hydrogen atom)    393.8
O-H   CC1CCCC([O])O1 + [H] (hydrogen atom)    443.4